**Computed proton affinities (gas phase, 298.15 K, from a machine-learned potential, ±2 kJ/mol)**

CN(C)CC(CCS)Cc1ccccc1

| ion formed | atom | proton affinity (kJ/mol) |
| --- | --- | --- |
| C[NH+](C)CC(CCS)Cc1ccccc1 | N | 999.4 |
| CN(C)CC(CC[SH2+])Cc1ccccc1 | S | 860.2 |

CC(C)C1=NOCC1

| ion formed | atom | proton affinity (kJ/mol) |
| --- | --- | --- |
| CC(C)C1=[NH+]OCC1 | N | 898.9 |
| CC(C)C1=N[OH+]CC1 | O | 816.0 |

C=CC(CC(=O)O)SC=CCO

| ion formed | atom | proton affinity (kJ/mol) |
| --- | --- | --- |
| C=CC(CC(=O)O)SC=CC[OH2+] | O | 875.5 |
| C=CC(CC(O)=[OH+])SC=CCO | O | 872.1 |
| C=CC(CC(=O)O)[SH+]C=CCO | S | 861.0 |

COc1ccnc(C(C)(C)C)n1

| ion formed | atom | proton affinity (kJ/mol) |
| --- | --- | --- |
| COc1cc[nH+]c(C(C)(C)C)n1 | N | 959.5 |
| COc1ccnc(C(C)(C)C)[nH+]1 | N | 931.0 |
| C[OH+]c1ccnc(C(C)(C)C)n1 | O | 757.0 |

Fc1ccc(C2C=CCOO2)cc1

| ion formed | atom | proton affinity (kJ/mol) |
| --- | --- | --- |
| Fc1ccc(C2C=CCO[OH+]2)cc1 | O | 789.0 |
| Fc1ccc(C2C=CC[OH+]O2)cc1 | O | 766.5 |

COC(=O)c1coc(O)n1

| ion formed | atom | proton affinity (kJ/mol) |
| --- | --- | --- |
| COC(=O)c1coc(O)[nH+]1 | N | 890.7 |
| COC(=[OH+])c1coc(O)n1 | O | 857.8 |
| C[OH+]C(=O)c1coc(O)n1 | O | 777.8 |
| COC(=O)c1coc([OH2+])n1 | O | 642.4 |

O=C(Cc1ccccc1)C(O)C1CO1

| ion formed | atom | proton affinity (kJ/mol) |
| --- | --- | --- |
| OC(C(=[OH+])Cc1ccccc1)C1CO1 | O | 849.4 |
| O=C(Cc1ccccc1)C(O)C1C[OH+]1 | O | 842.6 |
| O=C(Cc1ccccc1)C([OH2+])C1CO1 | O | 836.1 |

C#CCOC(=O)C(O)S

| ion formed | atom | proton affinity (kJ/mol) |
| --- | --- | --- |
| C#CCOC(=[OH+])C(O)S | O | 825.3 |
| C#CCOC(=O)C(O)[SH2+] | S | 776.9 |
| C#CC[OH+]C(=O)C(O)S | O | 747.1 |

OC1CCNCS1

| ion formed | atom | proton affinity (kJ/mol) |
| --- | --- | --- |
| OC1CC[NH2+]CS1 | N | 937.5 |
| OC1CCNC[SH+]1 | S | 861.3 |

O=C(Nc1ncco1)NC1Cc2nnc(Sc3cc[nH]n3)nc2C1

| ion formed | atom | proton affinity (kJ/mol) |
| --- | --- | --- |
| O=C(Nc1ncco1)NC1Cc2n[nH+]c(Sc3cc[nH]n3)nc2C1 | N | 993.9 |
| O=C(Nc1ncco1)NC1Cc2nnc(Sc3cc[nH]n3)[nH+]c2C1 | N | 969.8 |
| O=C(Nc1ncco1)NC1Cc2nc(Sc3cc[nH]n3)n[nH+]c2C1 | N | 967.4 |
| O=C(Nc1ncco1)NC1Cc2nnc(Sc3cc[nH][nH+]3)nc2C1 | N | 967.0 |
| O=C(Nc1[nH+]cco1)NC1Cc2nnc(Sc3cc[nH]n3)nc2C1 | N | 940.5 |
| [OH+]=C(Nc1ncco1)NC1Cc2nnc(Sc3cc[nH]n3)nc2C1 | O | 897.0 |
| O=C(Nc1ncco1)NC1Cc2nnc([SH+]c3cc[nH]n3)nc2C1 | S | 832.2 |

CN(CC#N)C(=O)CC1CC1

| ion formed | atom | proton affinity (kJ/mol) |
| --- | --- | --- |
| CN(CC#N)C(=[OH+])CC1CC1 | O | 895.4 |

CC(=O)OCC(C)(C)OC(C)=O

| ion formed | atom | proton affinity (kJ/mol) |
| --- | --- | --- |
| CC(=O)OC(C)(C)COC(C)=[OH+] | O | 883.7 |